One bond to hydrogen stretched or pressed: computed positions (Å) and forces (eV/Å, ±0.009); atoms in the order of the SMILES, hydrogens last

molecule,bond,relaxed length (Å),length (Å),"force on H, away from its neighbour (eV/Å)",energy above the relaxed shape (eV)
COC(=O)CC(=N)c1ccc(C)cc1,C1–H15,1.088,0.958,6.393,0.363
C=CC/C=C\CP(C)C,C4–H15,1.084,0.997,3.867,0.155
C/N=C(/C=O)CC(N)=O,C1–H10,1.092,1.310,-3.890,0.523

**COC(=O)CC(=N)c1ccc(C)cc1**

27
positions, forces
C -3.288 -1.690 1.427 2.000 0.252 -5.775
O -1.890 -2.002 1.393 0.159 -0.015 -0.034
C -1.117 -1.175 2.107 -0.051 -0.039 -0.030
O -1.541 -0.257 2.762 -0.013 0.004 0.005
C 0.339 -1.563 1.988 0.020 -0.035 0.007
C 0.826 -1.616 0.554 0.007 -0.032 -0.021
N 1.184 -2.697 -0.025 -0.013 0.030 0.020
C 0.888 -0.342 -0.203 -0.008 0.036 -0.001
C 1.262 -0.358 -1.553 0.002 0.000 -0.013
C 1.328 0.817 -2.278 -0.009 -0.010 0.025
C 1.020 2.050 -1.689 0.003 -0.008 -0.028
C 1.081 3.313 -2.498 -0.021 0.001 -0.020
C 0.650 2.063 -0.351 0.002 -0.024 0.026
C 0.583 0.883 0.388 0.011 0.003 0.001
H -3.613 -1.717 2.328 -2.135 -0.198 6.023
H -3.769 -2.447 0.820 0.015 0.018 -0.092
H -3.458 -0.699 1.015 0.013 -0.025 -0.099
H 0.917 -0.852 2.573 -0.003 0.005 0.006
H 0.457 -2.554 2.429 -0.003 0.029 -0.007
H 1.076 -3.489 0.605 0.005 -0.012 -0.001
H 1.498 -1.308 -2.010 0.001 0.001 0.002
H 1.621 0.787 -3.320 0.001 -0.004 -0.009
H 2.046 3.411 -2.994 0.006 0.007 0.001
H 0.314 3.311 -3.274 0.015 0.005 0.017
H 0.926 4.189 -1.873 0.002 -0.003 0.001
H 0.410 3.002 0.128 -0.004 0.010 0.000
H 0.287 0.940 1.426 -0.006 0.003 -0.002

**C=CC/C=C\CP(C)C**

24
positions, forces
C -1.197 -2.813 -2.486 -0.001 0.018 0.017
C -0.891 -1.830 -1.640 -0.005 -0.010 -0.013
C 0.495 -1.547 -1.137 0.020 0.068 -0.007
C 0.602 -1.779 0.343 0.764 3.476 -1.080
C 0.931 -0.885 1.283 0.008 0.054 -0.029
C 1.250 0.560 1.083 0.013 0.012 0.005
P -0.061 1.647 1.815 0.002 -0.004 -0.011
C 0.577 3.266 1.226 -0.017 0.014 0.026
C -1.381 1.377 0.567 0.022 0.009 -0.002
H -2.213 -2.982 -2.809 -0.002 -0.003 0.000
H -0.432 -3.472 -2.876 0.004 -0.004 -0.008
H -1.680 -1.189 -1.261 -0.001 -0.002 0.001
H 1.196 -2.204 -1.657 0.005 -0.009 -0.007
H 0.771 -0.522 -1.384 -0.003 0.005 -0.017
H 0.397 -2.709 0.639 -0.794 -3.605 1.151
H 0.948 -1.225 2.313 -0.004 -0.002 -0.021
H 2.180 0.808 1.602 -0.003 0.006 0.004
H 1.383 0.814 0.029 0.001 -0.005 0.006
H -0.157 4.044 1.433 0.006 -0.009 -0.006
H 1.490 3.517 1.766 0.002 -0.003 -0.003
H 0.789 3.255 0.156 0.001 -0.001 -0.014
H -1.016 1.535 -0.451 -0.007 -0.002 0.011
H -2.208 2.059 0.759 -0.003 0.002 -0.001
H -1.754 0.358 0.658 -0.008 -0.004 0.000

**C/N=C(/C=O)CC(N)=O**

17
positions, forces
C 2.078 0.346 1.173 2.211 -2.370 -0.178
N 1.668 0.577 -0.203 0.214 -0.118 0.179
C 0.620 0.005 -0.650 -0.053 -0.034 0.031
C 0.262 0.385 -2.047 0.000 0.050 -0.014
O -0.782 0.066 -2.573 -0.002 -0.016 0.002
C -0.301 -0.955 0.060 0.020 -0.039 -0.041
C -1.412 -0.206 0.785 0.012 -0.005 0.038
N -2.431 0.188 -0.013 -0.039 0.026 0.006
O -1.362 0.017 1.979 0.001 0.001 -0.033
H 2.975 -0.609 1.177 -2.659 2.839 0.004
H 1.259 0.083 1.840 0.098 -0.172 0.009
H 2.563 1.248 1.537 0.166 -0.154 -0.023
H 1.014 1.007 -2.555 -0.003 -0.014 0.009
H -0.732 -1.624 -0.684 0.000 0.013 0.011
H 0.242 -1.536 0.799 0.006 0.009 0.002
H -2.365 0.082 -1.011 0.005 0.001 0.005
H -3.147 0.769 0.385 0.021 -0.017 -0.011